# Calculated tautomers (isolated molecules, 298.15 K, ±1.7 kJ/mol)

tautomer A: tautomer B | ΔH (A to B) (kJ/mol) | ΔG (A to B) (kJ/mol) | B at equilibrium (%)
- C=C(O)NCCCCO: CC(=O)NCCCCO | -116 | -116 | >99
- CC(O)=NCCCCO: CC(=O)NCCCCO | -66 | -68 | >99
- C=C(O)OCCC(C)O: CC(=O)OCCC(C)O | -120 | -118 | >99
- C=CCC=C(O)OC=C: C=CCCC(=O)OC=C | -105 | -104 | >99
- CC(=NO)c1ccco1: CC(N=O)c1ccco1 | 84 | 80 | <1